**Conformers (computed, isolated molecules, atoms numbered as in the SMILES, hydrogens last, from a machine-learned potential, ±0.4 kJ/mol)**

C[S@@](=O)/C=C\C(=O)OCC=O:

conformer	shape	energy above the lowest (kJ/mol)
1	C1-S2-C4-C5 84°; C4-C5-C6-O7 -6°; C5-C6-O8-C9 174°; C6-O8-C9-C10 -73°; O8-C9-C10-O11 1°	0.00
2	C1-S2-C4-C5 86°; C4-C5-C6-O7 -11°; C5-C6-O8-C9 -176°; C6-O8-C9-C10 75°; O8-C9-C10-O11 0°	2.73
3	C1-S2-C4-C5 88°; C4-C5-C6-O7 -13°; C5-C6-O8-C9 -178°; C6-O8-C9-C10 -70°; O8-C9-C10-O11 177°	3.79
4	C1-S2-C4-C5 95°; C4-C5-C6-O7 160°; C5-C6-O8-C9 175°; C6-O8-C9-C10 172°; O8-C9-C10-O11 -4°	8.85
5	C1-S2-C4-C5 87°; C4-C5-C6-O7 -11°; C5-C6-O8-C9 -179°; C6-O8-C9-C10 -174°; O8-C9-C10-O11 3°	9.09

C[S@@](=O)/C=C\C(=O)OCCCO:

conformer	shape	energy above the lowest (kJ/mol)
1	C1-S2-C4-C5 86°; C4-C5-C6-O7 -10°; C5-C6-O8-C9 -179°; C6-O8-C9-C10 82°; O8-C9-C10-C11 -180°	0.00
2	C1-S2-C4-C5 87°; C4-C5-C6-O7 -11°; C5-C6-O8-C9 179°; C6-O8-C9-C10 97°; O8-C9-C10-C11 -83°; hydrogen bond O12-H···O7 2.04 Å	0.34
3	C1-S2-C4-C5 87°; C4-C5-C6-O7 -12°; C5-C6-O8-C9 -180°; C6-O8-C9-C10 83°; O8-C9-C10-C11 64°	0.81
4	C1-S2-C4-C5 86°; C4-C5-C6-O7 -11°; C5-C6-O8-C9 180°; C6-O8-C9-C10 -176°; O8-C9-C10-C11 66°	1.28
5	C1-S2-C4-C5 -160°; C4-C5-C6-O7 147°; C5-C6-O8-C9 179°; C6-O8-C9-C10 -80°; O8-C9-C10-C11 -91°; hydrogen bond O12-H···O3 1.85 Å	1.56

C[S@@](=O)/C=C/C(=O)OCOc1ccccc1:

conformer	shape	energy above the lowest (kJ/mol)
1	C1-S2-C4-C5 -119°; C4-C5-C6-O7 0°; C5-C6-O8-C9 -177°; C6-O8-C9-O10 82°; O8-C9-O10-C11 75°	0.00
2	C1-S2-C4-C5 -118°; C4-C5-C6-O7 3°; C5-C6-O8-C9 179°; C6-O8-C9-O10 -171°; O8-C9-O10-C11 -77°	3.85
3	C1-S2-C4-C5 -120°; C4-C5-C6-O7 -2°; C5-C6-O8-C9 -179°; C6-O8-C9-O10 169°; O8-C9-O10-C11 77°	4.02
4	C1-S2-C4-C5 -121°; C4-C5-C6-O7 -180°; C5-C6-O8-C9 -177°; C6-O8-C9-O10 165°; O8-C9-O10-C11 -78°	5.05
5	C1-S2-C4-C5 117°; C4-C5-C6-O7 0°; C5-C6-O8-C9 -177°; C6-O8-C9-O10 82°; O8-C9-O10-C11 75°	10.90

C[S@@](=O)/C=C\C(=O)OCOc1ccccc1:

conformer	shape	energy above the lowest (kJ/mol)
1	C1-S2-C4-C5 82°; C4-C5-C6-O7 -169°; C5-C6-O8-C9 -173°; C6-O8-C9-O10 102°; O8-C9-O10-C11 72°	0.00
2	C1-S2-C4-C5 82°; C4-C5-C6-O7 -169°; C5-C6-O8-C9 -174°; C6-O8-C9-O10 100°; O8-C9-O10-C11 73°	0.03
3	C1-S2-C4-C5 86°; C4-C5-C6-O7 -10°; C5-C6-O8-C9 -177°; C6-O8-C9-O10 82°; O8-C9-O10-C11 76°	0.21
4	C1-S2-C4-C5 87°; C4-C5-C6-O7 -11°; C5-C6-O8-C9 -175°; C6-O8-C9-O10 82°; O8-C9-O10-C11 75°	0.21
5	C1-S2-C4-C5 88°; C4-C5-C6-O7 -14°; C5-C6-O8-C9 179°; C6-O8-C9-O10 -176°; O8-C9-O10-C11 -78°	2.92

C[S@@](=O)/C=C/C(=O)OCS:

conformer	shape	energy above the lowest (kJ/mol)
1	C1-S2-C4-C5 -119°; C4-C5-C6-O7 1°; C5-C6-O8-C9 180°; C6-O8-C9-S10 -77°; O8-C9-S10-H18 79°	0.00
2	C1-S2-C4-C5 -120°; C4-C5-C6-O7 0°; C5-C6-O8-C9 -179°; C6-O8-C9-S10 77°; O8-C9-S10-H18 -79°	0.24
3	C1-S2-C4-C5 -119°; C4-C5-C6-O7 0°; C5-C6-O8-C9 179°; C6-O8-C9-S10 -175°; O8-C9-S10-H18 -74°	9.55
4	C1-S2-C4-C5 115°; C4-C5-C6-O7 0°; C5-C6-O8-C9 179°; C6-O8-C9-S10 -77°; O8-C9-S10-H18 79°	11.47
5	C1-S2-C4-C5 114°; C4-C5-C6-O7 175°; C5-C6-O8-C9 178°; C6-O8-C9-S10 -77°; O8-C9-S10-H18 80°	12.13

C[S@@](=O)/C=C/C(=O)OC[Si](C)(C)C:

conformer	shape	energy above the lowest (kJ/mol)
1	C1-S2-C4-C5 -120°; C4-C5-C6-O7 -2°; C5-C6-O8-C9 -179°; C6-O8-C9-Si10 92°; O8-C9-Si10-C11 -56°	0.00
2	C1-S2-C4-C5 -119°; C4-C5-C6-O7 3°; C5-C6-O8-C9 178°; C6-O8-C9-Si10 -93°; O8-C9-Si10-C11 57°	0.02
3	C1-S2-C4-C5 -120°; C4-C5-C6-O7 0°; C5-C6-O8-C9 -180°; C6-O8-C9-Si10 -180°; O8-C9-Si10-C11 179°	0.09
4	C1-S2-C4-C5 -119°; C4-C5-C6-O7 3°; C5-C6-O8-C9 180°; C6-O8-C9-Si10 68°; O8-C9-Si10-C11 -110°	0.30
5	C1-S2-C4-C5 -119°; C4-C5-C6-O7 180°; C5-C6-O8-C9 178°; C6-O8-C9-Si10 -93°; O8-C9-Si10-C11 -180°	4.10